Effects of one substituent, computed (isolated molecules, 298.15 K, ±2 kJ/mol)

**Bond dissociation enthalpy**

| substituent | molecule | product | bond dissociation enthalpy (kJ/mol) |
| --- | --- | --- | --- |
| bromo | FC(F)(F)OC(Br)CBr | FC(F)(F)O[C](Br)CBr + [H] | 407.2 |
| H | CC(Br)OC(F)(F)F | C[C](Br)OC(F)(F)F + [H] | 412.6 |
| methyl | CCC(Br)OC(F)(F)F | CC[C](Br)OC(F)(F)F + [H] | 413.8 |
| formyl | O=CCC(Br)OC(F)(F)F | O=CC[C](Br)OC(F)(F)F + [H] | 414.3 |
| amino | NCC(Br)OC(F)(F)F | NC[C](Br)OC(F)(F)F + [H] | 415.5 |
| trifluoromethoxy | FC(F)(F)OCC(Br)OC(F)(F)F | FC(F)(F)OC[C](Br)OC(F)(F)F + [H] | 419.3 |
| nitro | O=[N+]([O-])CC(Br)OC(F)(F)F | O=[N+]([O-])C[C](Br)OC(F)(F)F + [H] | 419.5 |

| substituent | molecule | product | bond dissociation enthalpy (kJ/mol) |
| --- | --- | --- | --- |
| H | CCC(Cl)C(F)(F)F | CC[C](Cl)C(F)(F)F + [H] | 408.8 |
| acetoxy | CC(=O)OCCC(Cl)C(F)(F)F | CC(=O)OCC[C](Cl)C(F)(F)F + [H] | 410.4 |
| 4-methylphenyl | Cc1ccc(CCC(Cl)C(F)(F)F)cc1 | Cc1ccc(CC[C](Cl)C(F)(F)F)cc1 + [H] | 412.2 |
| acetyl | CC(=O)CCC(Cl)C(F)(F)F | CC(=O)CC[C](Cl)C(F)(F)F + [H] | 412.3 |
| bromo | FC(F)(F)C(Cl)CCBr | FC(F)(F)[C](Cl)CCBr + [H] | 413.1 |
| phenoxy | FC(F)(F)C(Cl)CCOc1ccccc1 | FC(F)(F)[C](Cl)CCOc1ccccc1 + [H] | 414.6 |

**Hydrolysis of the C(=O)-O bond with O**

| substituent | molecule | product | reaction enthalpy (kJ/mol) |
| --- | --- | --- | --- |
| difluoromethyl | CC#CC(CC(F)F)OC(C)=O | CC#CC(O)CC(F)F + CC(=O)O | 7.9 |
| 4-aminophenyl | CC#CC(Cc1ccc(N)cc1)OC(C)=O | CC#CC(O)Cc1ccc(N)cc1 + CC(=O)O | 10.0 |
| 4-fluorophenyl | CC#CC(Cc1ccc(F)cc1)OC(C)=O | CC#CC(O)Cc1ccc(F)cc1 + CC(=O)O | 10.5 |
| 2-furyl | CC#CC(Cc1ccco1)OC(C)=O | CC#CC(O)Cc1ccco1 + CC(=O)O | 10.9 |
| H | CC#CC(C)OC(C)=O | CC#CC(C)O + CC(=O)O | 12.0 |
| methylthio | CC#CC(CSC)OC(C)=O | CC#CC(O)CSC + CC(=O)O | 12.0 |
| isopropyl | CC#CC(CC(C)C)OC(C)=O | CC#CC(O)CC(C)C + CC(=O)O | 13.0 |